Enthalpies of isomers of C9H12O4, calculated (gas phase, 298.15 K, machine-learned potential, ±0.6 kcal/mol)

isomer: ΔH relative to the lowest isomer listed (kcal/mol)
- CC(=O)C[C@@H](C=O)/C=C\OC(C)=O: 0.0
- O=C(O)/C=C/C(=O)OCC1CCC1: 0.7
- C=CC/C=C/C(=O)OCOC(C)=O: 2.1
- CC(=O)C/C=C/[C@@H](C=O)OC(C)=O: 3.0